Deprotonation enthalpies (calculated, gas phase, 298.15 K, machine-learned potential, ±2 kJ/mol)

**CN1CC(CCO)C1**

ion formed: atom; deprotonation enthalpy (kJ/mol)
CN1CC(CC[O-])C1: O; 1567.6

**CC(=O)C(O)C=COC(F)(F)F**

CC(=O)[C-](O)C=COC(F)(F)F: C; 1423.2
[CH2-]C(=O)C(O)C=COC(F)(F)F: C; 1463.3
CC(=O)C([O-])C=COC(F)(F)F: O; 1485.1

**CSCC=Cc1cccc(OC(C)=O)c1**

[CH2-]C(=O)Oc1cccc(C=CCSC)c1: C; 1499.9

**C=C(C)CC=C=CC(C)=O**

C=C(C)CC=C=CC([CH2-])=O: C; 1525.4